Proton affinities, calculated (isolated molecules, 298.15 K, ±0.02 eV):

C=CC1CC(C(F)(F)F)C(=O)O1

ion formed	atom	proton affinity (eV)
C=CC1CC(C(F)(F)F)C(=[OH+])O1	O	8.476
C=CC1CC(C(F)(F)F)C(=O)[OH+]1	O	7.691

CS(=O)c1cc(-c2ccc(C(F)(F)F)cc2)no1

ion formed	atom	proton affinity (eV)
CS(=[OH+])c1cc(-c2ccc(C(F)(F)F)cc2)no1	O	8.856
CS(=O)c1cc(-c2ccc(C(F)(F)F)cc2)[nH+]o1	N	8.793

CSc1cocc1C=O

ion formed	atom	proton affinity (eV)
CSc1cocc1C=[OH+]	O	8.947
C[SH+]c1cocc1C=O	S	8.732